# Bond strengths of CN(CO)C(=O)CC(F)(F)F (calculated, isolated molecules, 298.15 K, ±0.5 kcal/mol)

| bond | radicals formed | bond dissociation enthalpy (kcal/mol) |
| --- | --- | --- |
| C-C | CN([C]=O)CO + [CH2]C(F)(F)F | 86.1 |
| C-N | [CH3] + O=C(CC(F)(F)F)[N]CO | 90.3 |
| C-N | C[N]C(=O)CC(F)(F)F + [CH2]O | 91.3 |
| C-O | [CH2]N(C)C(=O)CC(F)(F)F + [OH] | 91.7 |
| C-H | CN([CH]O)C(=O)CC(F)(F)F + [H] | 92.4 |
| C-N | C[N]CO + O=[C]CC(F)(F)F | 92.5 |
| C-H | [CH2]N(CO)C(=O)CC(F)(F)F + [H] | 93.5 |
| C-C | [CH2]C(=O)N(C)CO + F[C](F)F | 93.9 |
| C-H | CN(CO)C(=O)[CH]C(F)(F)F + [H] | 100.4 |
| O-H | CN(C[O])C(=O)CC(F)(F)F + [H] | 107.3 |
| C-F | CN(CO)C(=O)C[C](F)F + [F] | 126.6 |